## Isomers of C8H11BrO (calculated, isolated molecules, 298.15 K, ±0.009 eV)

| isomer | relative enthalpy (eV) |
| --- | --- |
| C=CC/C=C\[C@@H](Br)OC=C | 0.046 |
| C=CC/C=C/[C@@H](Br)OC=C | 0.000 |